**Bond dissociation enthalpy by substituent (computed, isolated molecules, 298.15 K, from a machine-learned potential, ±2 kJ/mol)**

substituent	molecule	product	bond dissociation enthalpy (kJ/mol)
vinyl	C=CCC(=O)N(C)CNC(C)=O	[CH2]C=C + CC(=O)NCN(C)[C]=O	301
phenyl	CC(=O)NCN(C)C(=O)Cc1ccccc1	CC(=O)NCN(C)[C]=O + [CH2]c1ccccc1	315
dimethylamino	CC(=O)NCN(C)C(=O)CN(C)C	CC(=O)NCN(C)[C]=O + [CH2]N(C)C	329
formyl	CC(=O)NCN(C)C(=O)CC=O	CC(=O)NCN(C)[C]=O + [CH2]C=O	330
methoxycarbonyl	COC(=O)CC(=O)N(C)CNC(C)=O	[CH2]C(=O)OC + CC(=O)NCN(C)[C]=O	345
cyclopropyl	CC(=O)NCN(C)C(=O)CC1CC1	CC(=O)NCN(C)[C]=O + [CH2]C1CC1	351
acetoxy	CC(=O)NCN(C)C(=O)COC(C)=O	CC(=O)NCN(C)[C]=O + [CH2]OC(C)=O	356
hydroxy	CC(=O)NCN(C)C(=O)CO	CC(=O)NCN(C)[C]=O + [CH2]O	360